Proton affinities of Cc1cn(C(=O)O)nn1, calculated (gas phase, 298.15 K, ±0.5 kcal/mol)

ion formed,atom,proton affinity (kcal/mol)
Cc1cn(C(=O)O)n[nH+]1,N,210.9
Cc1cn(C(=O)O)[nH+]n1,N,201.5
Cc1cn(C(O)=[OH+])nn1,O,187.1
Cc1cn(C(=O)[OH2+])nn1,O,164.3